# Conformers (calculated, isolated molecules, atoms numbered as in the SMILES, hydrogens last, from a machine-learned potential, ±0.1 kcal/mol)

## CC(C)/C=C\[C@]1(C(N)=O)C[C@H](P(C)C)CCN1

conformer	shape	ΔE (kcal/mol)
1	C1-C2-C4-C5 -116°; C4-C5-C6-C7 61°; C5-C6-C7-N8 80°; C6-C7-N8-H27 7°; C10-C11-P12-C13 -80°; C5 on C6 equatorial; C7 on C6 axial; P12 on C11 equatorial	0.00
2	C1-C2-C4-C5 115°; C4-C5-C6-C7 -175°; C5-C6-C7-N8 89°; C6-C7-N8-H27 5°; C10-C11-P12-C13 67°; C5 on C6 equatorial; C7 on C6 axial; P12 on C11 equatorial	0.29
3	C1-C2-C4-C5 119°; C4-C5-C6-C7 -168°; C5-C6-C7-N8 -82°; C6-C7-N8-H27 7°; C10-C11-P12-C13 70°; C5 on C6 equatorial; C7 on C6 axial; P12 on C11 equatorial	2.05
4	C1-C2-C4-C5 -117°; C4-C5-C6-C7 -169°; C5-C6-C7-N8 -84°; C6-C7-N8-H27 173°; C10-C11-P12-C13 -77°; C5 on C6 equatorial; C7 on C6 axial; P12 on C11 equatorial	2.53
5	C1-C2-C4-C5 121°; C4-C5-C6-C7 -168°; C5-C6-C7-N8 68°; C6-C7-N8-H27 -170°; C10-C11-P12-C13 180°; C5 on C6 equatorial; C7 on C6 axial; P12 on C11 equatorial	4.13

## CC(C)/C=C\[C@]1(C(N)=O)C[C@@H](P(C)C)CCN1

conformer	shape	ΔE (kcal/mol)
1	C1-C2-C4-C5 116°; C4-C5-C6-C7 -55°; C5-C6-C7-N8 143°; C6-C7-N8-H27 7°; C10-C11-P12-C13 -168°; C5 on C6 axial; C7 on C6 equatorial; P12 on C11 equatorial	0.00
2	C1-C2-C4-C5 -120°; C4-C5-C6-C7 66°; C5-C6-C7-N8 89°; C6-C7-N8-H27 8°; C10-C11-P12-C13 168°	4.41
3	C1-C2-C4-C5 -131°; C4-C5-C6-C7 -59°; C5-C6-C7-N8 128°; C6-C7-N8-H27 -16°; C10-C11-P12-C13 41°	4.43
4	C1-C2-C4-C5 -120°; C4-C5-C6-C7 70°; C5-C6-C7-N8 83°; C6-C7-N8-H27 -1°; C10-C11-P12-C13 61°	4.62

## CC(C)/C=C/c1cc(NO)nnc1NC(=O)n1nnnc1NN

conformer	shape	ΔE (kcal/mol)
1	C1-C2-C4-C5 126°; C4-C5-C6-C7 30°; C7-C8-N9-O10 33°; C8-N9-O10-H35 -127°; N12-C13-N14-C15 -124°; hydrogen bond N22-H···O16 2.14 Å	0.00
2	C1-C2-C4-C5 -3°; C4-C5-C6-C7 28°; C7-C8-N9-O10 168°; C8-N9-O10-H35 7°; N12-C13-N14-C15 -123°; hydrogen bond O10-H···N11 1.90 Å; hydrogen bond N22-H···O16 2.15 Å	1.92
3	C1-C2-C4-C5 116°; C4-C5-C6-C7 -31°; C7-C8-N9-O10 -33°; C8-N9-O10-H35 127°; N12-C13-N14-C15 -55°; hydrogen bond N22-H···O16 2.14 Å	2.77
4	C1-C2-C4-C5 -119°; C4-C5-C6-C7 27°; C7-C8-N9-O10 34°; C8-N9-O10-H35 -127°; N12-C13-N14-C15 -124°	6.92
5	C1-C2-C4-C5 -124°; C4-C5-C6-C7 -30°; C7-C8-N9-O10 -32°; C8-N9-O10-H35 127°; N12-C13-N14-C15 -56°; hydrogen bond N23-H···O16 2.06 Å	8.18

## CC(C)/C=C/c1cnnnc1Cc1cccc2c(CCF)n[nH]c12

conformer	shape	ΔE (kcal/mol)
1	C1-C2-C4-C5 -122°; C4-C5-C6-C7 -33°; N10-C11-C12-C13 -94°; C11-C12-C13-C14 -118°; C17-C18-C19-C20 73°; hydrogen bond N23-H···N10 2.22 Å	0.00
2	C1-C2-C4-C5 -117°; C4-C5-C6-C7 39°; N10-C11-C12-C13 -118°; C11-C12-C13-C14 -130°; C17-C18-C19-C20 77°	0.39
3	C1-C2-C4-C5 4°; C4-C5-C6-C7 32°; N10-C11-C12-C13 -99°; C11-C12-C13-C14 -118°; C17-C18-C19-C20 -83°; hydrogen bond N23-H···N10 2.26 Å	0.56
4	C1-C2-C4-C5 -119°; C4-C5-C6-C7 -33°; N10-C11-C12-C13 -92°; C11-C12-C13-C14 -118°; C17-C18-C19-C20 -112°; hydrogen bond N23-H···N10 2.20 Å	0.73
5	C1-C2-C4-C5 5°; C4-C5-C6-C7 -27°; N10-C11-C12-C13 -95°; C11-C12-C13-C14 -119°; C17-C18-C19-C20 -132°; hydrogen bond N23-H···N10 2.22 Å	0.80